One bond to hydrogen stretched or pressed: calculated positions (Å) and forces (eV/Å, ±0.009); atoms in the order of the SMILES, hydrogens last

molecule,bond,relaxed length (Å),length (Å),"force on H, away from its neighbour (eV/Å)",energy above the relaxed shape (eV)
COC(=O)[C@@H](O)CC(=O)CCC(=O)O,C7–H20,1.09,1.21,-2.65,0.16
CC(=O)OCCCCN[N+](=O)[O-],C7–H20,1.10,1.42,-4.35,0.97
COc1ccc(C/C(O)=C/C(C)=O)cc1,C12–H27,1.08,1.19,-2.64,0.16
CP(C)C(=O)/C=C\[C@@H](N)O,C1–H11,1.09,0.96,6.36,0.36

**COC(=O)[C@@H](O)CC(=O)CCC(=O)O**

{"atoms": ["C", "O", "C", "O", "C", "O", "C", "C", "O", "C", "C", "C", "O", "O", "H", "H", "H", "H", "H", "H", "H", "H", "H", "H", "H", "H"],
 "positions": [[-0.92, -2.47, 2.3], [-0.58, -1.08, 2.22], [0.73, -0.85, 2.1], [1.59, -1.69, 2.15], [1.04, 0.63, 1.97], [2.41, 0.79, 1.7], [0.22, 1.33, 0.9], [0.34, 0.66, -0.45], [0.51, -0.53, -0.55], [0.21, 1.55, -1.66], [0.08, 0.76, -2.95], [-1.12, -0.14, -3.01], [-1.23, -1.1, -3.73], [-2.12, 0.27, -2.2], [-0.42, -2.94, 3.14], [-1.99, -2.5, 2.42], [-0.62, -2.97, 1.38], [0.8, 1.08, 2.94], [2.8, -0.09, 1.77], [0.58, 2.48, 0.83], [-0.84, 1.33, 1.17], [-0.64, 2.22, -1.52], [1.1, 2.18, -1.69], [0.01, 1.44, -3.8], [0.95, 0.12, -3.11], [-2.84, -0.36, -2.33]],
 "forces": [[-0.04, -0.01, -0.02], [0.0, 0.01, 0.01], [0.0, -0.04, -0.02], [0.0, 0.02, 0.01], [0.05, 0.1, 0.01], [0.0, -0.02, 0.0], [0.71, 2.26, -0.12], [0.03, 0.17, -0.05], [0.0, -0.04, 0.03], [0.0, -0.02, -0.03], [0.01, 0.04, 0.0], [-0.01, -0.02, 0.0], [0.0, -0.01, -0.01], [-0.02, 0.0, 0.0], [0.0, 0.01, 0.0], [0.02, 0.0, 0.0], [0.01, 0.0, 0.01], [0.0, 0.0, -0.01], [0.0, 0.01, 0.01], [-0.8, -2.52, 0.15], [0.02, 0.09, 0.0], [0.0, 0.0, 0.01], [-0.01, 0.0, 0.01], [0.01, -0.01, 0.01], [0.0, 0.0, 0.0], [0.02, 0.01, 0.0]]}

**CC(=O)OCCCCN[N+](=O)[O-]**

{"atoms": ["C", "C", "O", "O", "C", "C", "C", "C", "N", "N", "O", "O", "H", "H", "H", "H", "H", "H", "H", "H", "H", "H", "H", "H"],
 "positions": [[-1.82, 2.7, 0.1], [-0.57, 2.38, -0.66], [0.14, 3.16, -1.23], [-0.32, 1.05, -0.63], [0.86, 0.63, -1.36], [1.0, -0.87, -1.21], [1.54, -1.34, 0.14], [0.74, -0.89, 1.36], [-0.69, -1.13, 1.27], [-1.09, -2.44, 1.15], [-2.18, -2.62, 0.62], [-0.37, -3.3, 1.63], [-1.73, 2.34, 1.13], [-2.67, 2.2, -0.36], [-1.97, 3.77, 0.1], [1.72, 1.17, -0.97], [0.73, 0.92, -2.4], [1.68, -1.21, -1.99], [0.04, -1.33, -1.42], [2.87, -0.86, 0.31], [1.6, -2.43, 0.13], [1.11, -1.39, 2.25], [0.83, 0.18, 1.51], [-1.18, -0.58, 0.57]],
 "forces": [[0.01, 0.0, 0.03], [0.01, 0.03, -0.03], [-0.02, -0.03, 0.01], [0.0, -0.01, 0.01], [-0.04, 0.01, -0.01], [0.36, 0.16, 0.07], [3.16, 1.21, 0.34], [0.28, 0.17, 0.09], [0.06, -0.01, -0.08], [-0.02, -0.05, -0.01], [0.01, 0.01, 0.01], [0.0, 0.0, -0.01], [0.0, 0.0, -0.01], [0.0, -0.01, -0.01], [0.0, 0.01, 0.0], [0.03, -0.02, 0.01], [-0.01, 0.0, -0.02], [-0.01, -0.01, 0.0], [-0.03, -0.05, 0.06], [-4.07, -1.47, -0.49], [0.3, 0.07, 0.03], [0.01, -0.01, 0.0], [-0.01, -0.01, 0.0], [-0.01, 0.01, 0.0]]}

**COc1ccc(C/C(O)=C/C(C)=O)cc1**

{"atoms": ["C", "O", "C", "C", "C", "C", "C", "C", "O", "C", "C", "C", "O", "C", "C", "H", "H", "H", "H", "H", "H", "H", "H", "H", "H", "H", "H", "H", "H"],
 "positions": [[3.96, -2.27, 1.35], [3.44, -1.93, 0.08], [2.1, -1.7, 0.01], [1.6, -1.38, -1.25], [0.25, -1.13, -1.42], [-0.64, -1.19, -0.35], [-2.09, -0.87, -0.54], [-2.42, 0.59, -0.5], [-3.71, 0.83, -0.69], [-1.52, 1.59, -0.29], [-1.95, 2.97, -0.28], [-0.9, 4.02, -0.03], [-3.13, 3.3, -0.45], [-0.13, -1.53, 0.9], [1.22, -1.79, 1.09], [5.03, -2.4, 1.21], [3.53, -3.21, 1.71], [3.78, -1.48, 2.08], [2.29, -1.32, -2.08], [-0.12, -0.87, -2.41], [-2.7, -1.35, 0.23], [-2.45, -1.25, -1.49], [-3.82, 1.81, -0.65], [-0.48, 1.35, -0.14], [-0.1, 3.93, -0.76], [-1.35, 5.01, -0.1], [-0.42, 3.87, 1.05], [-0.8, -1.59, 1.75], [1.58, -2.04, 2.08]],
 "forces": [[-0.03, -0.01, 0.04], [-0.03, 0.01, -0.02], [0.0, 0.0, -0.01], [0.03, 0.0, 0.02], [-0.03, 0.0, -0.03], [0.0, 0.0, 0.01], [0.01, 0.01, -0.01], [-0.01, -0.01, 0.0], [0.0, -0.01, 0.0], [-0.02, 0.0, -0.02], [0.03, -0.02, 0.12], [0.9, -0.29, 2.13], [0.03, 0.01, -0.01], [0.02, 0.0, -0.01], [0.02, 0.0, 0.0], [0.02, 0.0, -0.01], [0.01, 0.02, 0.0], [0.0, -0.01, -0.01], [0.0, 0.0, 0.0], [0.01, 0.0, 0.01], [0.0, 0.0, 0.0], [0.0, 0.0, 0.0], [0.0, 0.01, 0.0], [0.02, 0.0, 0.01], [0.07, -0.02, 0.07], [0.03, -0.01, 0.09], [-1.06, 0.34, -2.39], [-0.02, 0.0, 0.01], [-0.01, 0.0, 0.0]]}

**CP(C)C(=O)/C=C\[C@@H](N)O**

{"atoms": ["C", "P", "C", "C", "O", "C", "C", "C", "N", "O", "H", "H", "H", "H", "H", "H", "H", "H", "H", "H", "H", "H"],
 "positions": [[1.27, 2.22, -2.0], [1.95, 0.66, -1.34], [1.21, -0.58, -2.49], [0.8, 0.45, 0.1], [0.22, 1.41, 0.58], [0.7, -0.91, 0.66], [-0.34, -1.34, 1.4], [-1.55, -0.51, 1.77], [-2.59, -1.39, 2.2], [-1.22, 0.41, 2.79], [1.68, 2.4, -2.85], [0.19, 2.17, -2.12], [1.51, 3.03, -1.32], [1.39, -1.58, -2.12], [1.7, -0.48, -3.45], [0.14, -0.43, -2.61], [1.5, -1.6, 0.43], [-0.33, -2.36, 1.76], [-1.9, 0.03, 0.89], [-3.43, -0.85, 2.4], [-2.32, -1.84, 3.06], [-0.64, 1.06, 2.38]],
 "forces": [[-2.63, -1.12, 5.33], [-0.05, -0.01, 0.07], [0.0, 0.01, -0.01], [0.02, -0.01, 0.0], [-0.02, 0.01, 0.01], [-0.01, 0.01, 0.0], [-0.01, 0.0, 0.01], [0.03, 0.01, -0.02], [-0.02, 0.0, 0.02], [-0.01, -0.01, 0.02], [2.74, 1.19, -5.61], [-0.02, -0.02, 0.1], [-0.05, -0.03, 0.1], [0.0, -0.01, 0.0], [0.0, 0.0, 0.0], [0.0, 0.0, 0.0], [0.02, -0.01, 0.0], [0.0, -0.01, 0.0], [0.0, 0.0, 0.0], [0.0, 0.0, 0.0], [0.0, 0.0, -0.01], [0.01, 0.0, -0.02]]}